A distorted molecule, calculated positions (Å) and forces (eV/Å, ±0.009). Atoms in the order of the SMILES, hydrogens last

# N/C=C\C=N\[SiH3]

Energy above the relaxed shape: 0.591 eV

{"atoms": ["N", "C", "C", "C", "N", "Si", "H", "H", "H", "H", "H", "H", "H", "H"],
 "positions": [[1.329, -1.654, -0.365], [0.218, -2.049, 0.35], [-0.814, -1.183, 0.698], [-0.857, 0.15, 0.427], [0.092, 0.78, -0.296], [0.037, 2.429, -0.528], [1.342, -0.641, -0.614], [2.063, -2.257, -0.565], [0.147, -3.113, 0.447], [-1.64, -1.683, 1.178], [-1.779, 0.602, 0.714], [0.021, 2.722, -1.961], [-1.358, 3.041, 0.023], [1.123, 3.074, 0.259]],
 "forces": [[-2.647, 1.747, 1.138], [1.121, 1.404, -1.739], [0.896, -3.656, 0.53], [2.014, 2.058, -2.4], [-1.476, -2.335, 1.788], [-1.893, 2.121, 0.79], [0.042, -0.832, 0.311], [1.045, -1.066, -0.302], [-0.163, -0.335, 0.565], [-0.177, 0.249, 0.132], [-0.521, 1.038, 0.294], [0.359, 0.184, -0.213], [1.452, -0.594, -0.501], [-0.052, 0.017, -0.392]]}